Conformers (calculated, gas phase, atoms numbered as in the SMILES, hydrogens last, ±0.004 eV)

c1cc2scc(Oc3ccsc3)c2cn1:

conformer,shape,ΔE (eV)
1,C5-C6-O7-C8 -9°; C6-O7-C8-C9 -69°,0.000
2,C5-C6-O7-C8 -116°; C6-O7-C8-C9 -166°,0.011
3,C5-C6-O7-C8 24°; C6-O7-C8-C9 -150°,0.031
4,C5-C6-O7-C8 -123°; C6-O7-C8-C9 28°,0.044
5,C5-C6-O7-C8 -73°; C6-O7-C8-C9 -15°,0.086

C1CC[C@]23CCCSCC[C@H]2CCO[C@H]3C1:

conformer,shape,ΔE (eV)
1,C5 on C4 axial; C11 on C4 equatorial; O14 on C15 equatorial; C3 on C4 equatorial; C5 on C4 axial; C10 on C11 equatorial; C16 on C15 equatorial,0.000
2,C5 on C4 axial; C11 on C4 equatorial; O14 on C15 equatorial; C3 on C4 equatorial; C5 on C4 axial; C10 on C11 equatorial; C16 on C15 equatorial,0.166
3,differs in other angles,0.258
4,differs in other angles,0.286

C1CC[C@]23CCCSCC[C@@H]2CCO[C@H]3C1:

conformer,shape,ΔE (eV)
1,differs in other angles,0.000
2,differs in other angles,0.042
3,differs in other angles,0.071
4,differs in other angles,0.074